## Calculated conformers (gas phase, atoms numbered as in the SMILES, hydrogens last, from a machine-learned potential, ±0.004 eV)

### O=C(C[N+](=O)[O-])CC(F)(F)F

conformer: shape | energy above the lowest (eV)
1: O1-C2-C3-N4 -129°; C2-C3-N4-O5 23°; O1-C2-C7-C8 -131°; C2-C7-C8-F9 172° | 0.000
2: O1-C2-C3-N4 -180°; C2-C3-N4-O5 -86°; O1-C2-C7-C8 1°; C2-C7-C8-F9 -62° | 0.027
3: O1-C2-C3-N4 -7°; C2-C3-N4-O5 93°; O1-C2-C7-C8 -138°; C2-C7-C8-F9 -67° | 0.029
4: O1-C2-C3-N4 125°; C2-C3-N4-O5 -98°; O1-C2-C7-C8 97°; C2-C7-C8-F9 -59° | 0.048
5: O1-C2-C3-N4 103°; C2-C3-N4-O5 63°; O1-C2-C7-C8 96°; C2-C7-C8-F9 179° | 0.050

### CN(C)[C@@H](NN)[C@@H]1[C@H](Cl)[C@H]2C[C@@H](F)[C@@]12S(C)(=O)=O

1: C1-N2-C4-N5 72°; N2-C4-N5-N6 93°; C4-N5-N6-H27 -142°; N2-C4-C7-C8 173°; C12-C14-S15-C16 61° | 0.000
2: C1-N2-C4-N5 -54°; N2-C4-N5-N6 -89°; C4-N5-N6-H27 31°; N2-C4-C7-C8 168°; C12-C14-S15-C16 59° | 0.068
3: C1-N2-C4-N5 74°; N2-C4-N5-N6 70°; C4-N5-N6-H27 -93°; N2-C4-C7-C8 166°; C12-C14-S15-C16 58° | 0.081
4: C1-N2-C4-N5 86°; N2-C4-N5-N6 -69°; C4-N5-N6-H27 -148°; N2-C4-C7-C8 166°; C12-C14-S15-C16 58° | 0.093
5: C1-N2-C4-N5 -50°; N2-C4-N5-N6 170°; C4-N5-N6-H27 -162°; N2-C4-C7-C8 159°; C12-C14-S15-C16 58° | 0.113

### C=CCC(=C=O)CC#N

1: C1-C2-C3-C4 110°; C2-C3-C4-C5 119°; C3-C4-C7-C8 -58° | 0.000
2: C1-C2-C3-C4 117°; C2-C3-C4-C5 123°; C3-C4-C7-C8 81° | 0.064
3: C1-C2-C3-C4 -117°; C2-C3-C4-C5 117°; C3-C4-C7-C8 -57° | 0.074
4: C1-C2-C3-C4 -122°; C2-C3-C4-C5 88°; C3-C4-C7-C8 61° | 0.090

### C=CCCC(=O)/C=C\CN

1: C1-C2-C3-C4 -118°; C2-C3-C4-C5 -177°; C3-C4-C5-O6 3°; C4-C5-C7-C8 161°; C7-C8-C9-N10 80° | 0.000
2: C1-C2-C3-C4 117°; C2-C3-C4-C5 177°; C3-C4-C5-O6 -2°; C4-C5-C7-C8 167°; C7-C8-C9-N10 -162° | 0.006
3: C1-C2-C3-C4 119°; C2-C3-C4-C5 177°; C3-C4-C5-O6 0°; C4-C5-C7-C8 158°; C7-C8-C9-N10 87° | 0.009
4: C1-C2-C3-C4 0°; C2-C3-C4-C5 -180°; C3-C4-C5-O6 1°; C4-C5-C7-C8 173°; C7-C8-C9-N10 -171° | 0.011
5: C1-C2-C3-C4 0°; C2-C3-C4-C5 179°; C3-C4-C5-O6 -1°; C4-C5-C7-C8 168°; C7-C8-C9-N10 -164° | 0.012

### N#CN1CCN(Cc2ccccc2)CC1

1: C5-N6-C7-C8 -66°; N6-C7-C8-C9 127° | 0.000
2: C5-N6-C7-C8 -67°; N6-C7-C8-C9 129° | 0.010
3: C5-N6-C7-C8 -172°; N6-C7-C8-C9 58° | 0.011
4: C5-N6-C7-C8 63°; N6-C7-C8-C9 -89° | 0.054
5: C5-N6-C7-C8 171°; N6-C7-C8-C9 126° | 0.168

### CC(=O)[C@@H]1CC[C@@H]2NCC[C@@H](S(C)(=O)=O)O[C@@H]2CC1

1: C1-C2-C4-C5 -148°; C10-C11-S12-C13 -174° | 0.000
2: C1-C2-C4-C5 67°; C10-C11-S12-C13 -175° | 0.047
3: C1-C2-C4-C5 81°; C10-C11-S12-C13 74° | 0.122
4: C1-C2-C4-C5 76°; C10-C11-S12-C13 179° | 0.129
5: C1-C2-C4-C5 -150°; C10-C11-S12-C13 -55° | 0.153